## Geometry and vibrations, computed (isolated molecules, Å, at the energy minimum)

### C=C[C@H](NC(C)=O)S/C=C\[N+](=O)[O-], C7H10N2O3S

Frequencies (harmonic, cm-1): 33, 40, 52, 58, 68, 88, 100, 127, 160, 193, 249, 339, 351, 386, 389, 402, 451, 501, 609, 621, 629, 644, 686, 737, 797, 808, 841, 949, 962, 967, 970, 993, 1009, 1012, 1060, 1126, 1170, 1211, 1250, 1264, 1325, 1336, 1354, 1387, 1408, 1464, 1478, 1496, 1542, 1552, 1639, 1696, 1739, 3058, 3119, 3138, 3147, 3156, 3160, 3164, 3248, 3264, 3640
Zero-point energy: 453.5 kJ/mol
Entropy at 298.15 K (vibrations below 60 cm^-1 counted as 60): 516.8 J/(mol K)
Rotational constants (GHz): 0.989, 0.405, 0.312

23
C=C[C@H](NC(C)=O)S/C=C\[N+](=O)[O-]
C -2.92 2.07 0.44
C -1.60 1.97 0.33
C -0.89 0.67 0.16
N 0.09 0.47 1.20
C 0.27 -0.73 1.82
C 1.33 -0.75 2.89
O -0.36 -1.72 1.51
S -0.14 0.69 -1.52
C 0.45 -0.93 -1.55
C 1.16 -1.52 -2.51
N 1.56 -0.83 -3.70
O 2.24 -1.45 -4.51
O 1.20 0.34 -3.84
H -3.55 1.19 0.41
H -3.41 3.03 0.55
H -0.98 2.86 0.34
H -1.58 -0.17 0.21
H 0.69 1.24 1.45
H 0.96 -1.34 3.73
H 1.60 0.24 3.24
H 2.21 -1.25 2.50
H 0.19 -1.53 -0.68
H 1.49 -2.55 -2.48

### O=C(/C=C/[SiH3])OCc1ccc(F)cc1, C10H11FO2Si

Frequencies (harmonic, cm-1): 22, 29, 62, 75, 111, 120, 150, 163, 223, 265, 279, 346, 364, 422, 426, 456, 493, 572, 599, 641, 645, 703, 726, 732, 785, 808, 832, 850, 870, 878, 922, 945, 957, 963, 970, 981, 1002, 1026, 1031, 1036, 1116, 1177, 1192, 1243, 1255, 1267, 1289, 1322, 1337, 1350, 1408, 1452, 1497, 1555, 1646, 1657, 1660, 1778, 2256, 2258, 2263, 3089, 3138, 3149, 3182, 3185, 3202, 3217, 3219
Zero-point energy: 483.5 kJ/mol
Entropy at 298.15 K (vibrations below 60 cm^-1 counted as 60): 499.9 J/(mol K)
Rotational constants (GHz): 1.236, 0.226, 0.214

25
O=C(/C=C/[SiH3])OCc1ccc(F)cc1
O -1.39 -1.29 0.11
C -0.20 -1.47 0.03
C 0.49 -2.21 -1.06
C -0.20 -2.74 -2.07
Si 0.60 -3.68 -3.45
O 0.69 -1.02 0.93
C 0.14 -0.24 2.02
C -0.06 1.19 1.62
C 1.02 2.06 1.58
C 0.86 3.39 1.21
C -0.41 3.82 0.87
F -0.58 5.10 0.50
C -1.51 2.99 0.89
C -1.33 1.66 1.26
H 1.56 -2.30 -0.97
H -1.28 -2.59 -2.05
H 0.33 -3.02 -4.75
H 2.06 -3.72 -3.21
H 0.07 -5.06 -3.51
H -0.80 -0.70 2.33
H 0.88 -0.33 2.81
H 2.01 1.70 1.86
H 1.69 4.08 1.17
H -2.48 3.37 0.61
H -2.17 0.98 1.27

### C#CC[C@H]1CC[C@H](COC)C1, C10H16O

Frequencies (harmonic, cm-1): 32, 57, 92, 102, 128, 201, 206, 238, 256, 331, 339, 359, 392, 479, 598, 622, 638, 646, 664, 795, 832, 869, 886, 923, 938, 953, 984, 1003, 1027, 1074, 1086, 1124, 1149, 1167, 1172, 1191, 1200, 1238, 1244, 1266, 1274, 1303, 1313, 1334, 1336, 1352, 1370, 1388, 1406, 1418, 1480, 1480, 1491, 1495, 1499, 1511, 1513, 1526, 2171, 2966, 2992, 3003, 3031, 3036, 3041, 3046, 3047, 3053, 3056, 3077, 3091, 3098, 3108, 3136, 3463
Zero-point energy: 630.5 kJ/mol
Entropy at 298.15 K (vibrations below 60 cm^-1 counted as 60): 450.3 J/(mol K)
Rotational constants (GHz): 2.420, 0.544, 0.521

27
C#CC[C@H]1CC[C@H](COC)C1
C 3.65 -0.10 -2.37
C 3.15 0.39 -1.39
C 2.54 0.97 -0.19
C 1.03 0.73 -0.10
C 0.22 1.29 -1.27
C -1.15 0.66 -1.06
C -0.87 -0.75 -0.49
C -1.80 -1.12 0.65
O -1.59 -0.22 1.72
C -2.41 -0.53 2.82
C 0.62 -0.74 -0.08
H 4.09 -0.52 -3.24
H 3.03 0.55 0.69
H 2.75 2.04 -0.18
H 0.68 1.21 0.81
H 0.66 0.94 -2.21
H 0.20 2.38 -1.30
H -1.75 0.63 -1.97
H -1.70 1.24 -0.32
H -1.03 -1.50 -1.27
H -1.60 -2.14 0.99
H -2.84 -1.07 0.32
H -2.21 0.20 3.59
H -2.18 -1.53 3.21
H -3.47 -0.50 2.55
H 0.77 -1.19 0.90
H 1.22 -1.29 -0.80

### C#CC[C@H]1CC[C@@H](COC)C1, C10H16O

Frequencies (harmonic, cm-1): 32, 51, 87, 99, 130, 187, 203, 239, 274, 336, 343, 368, 410, 438, 564, 602, 641, 644, 645, 794, 847, 870, 908, 936, 944, 954, 986, 1005, 1038, 1068, 1102, 1129, 1141, 1168, 1179, 1186, 1203, 1230, 1240, 1263, 1276, 1295, 1309, 1333, 1339, 1349, 1369, 1386, 1400, 1418, 1479, 1480, 1488, 1493, 1499, 1509, 1512, 1526, 2172, 2966, 2993, 3003, 3018, 3033, 3038, 3043, 3044, 3048, 3058, 3076, 3093, 3105, 3110, 3138, 3464
Zero-point energy: 630.1 kJ/mol
Entropy at 298.15 K (vibrations below 60 cm^-1 counted as 60): 452.1 J/(mol K)
Rotational constants (GHz): 1.920, 0.564, 0.516

27
C#CC[C@H]1CC[C@@H](COC)C1
C 1.98 1.12 -3.88
C 1.76 0.26 -3.07
C 1.46 -0.78 -2.08
C 0.07 -0.62 -1.47
C -0.27 -1.69 -0.44
C -1.51 -1.13 0.25
C -1.29 0.41 0.28
C -1.02 0.92 1.68
O 0.09 0.24 2.22
C 0.40 0.70 3.52
C -0.11 0.67 -0.68
H 2.18 1.88 -4.60
H 1.55 -1.76 -2.56
H 2.20 -0.74 -1.28
H -0.67 -0.66 -2.28
H 0.55 -1.77 0.28
H -0.43 -2.68 -0.88
H -2.40 -1.36 -0.34
H -1.66 -1.54 1.25
H -2.19 0.92 -0.07
H -1.89 0.77 2.32
H -0.81 2.00 1.65
H 0.65 1.76 3.51
H -0.43 0.53 4.20
H 1.26 0.13 3.86
H -0.28 1.54 -1.32
H 0.79 0.86 -0.09

### NCC(=O)/C=C/[C@H](O)Cc1ccccc1, C12H15NO2

Frequencies (harmonic, cm-1): 27, 34, 50, 57, 80, 104, 136, 146, 196, 229, 263, 268, 341, 352, 360, 413, 434, 452, 513, 551, 574, 628, 630, 713, 719, 766, 813, 840, 861, 864, 880, 920, 937, 970, 991, 1001, 1008, 1017, 1019, 1032, 1050, 1093, 1103, 1133, 1153, 1174, 1199, 1211, 1231, 1233, 1247, 1252, 1290, 1323, 1331, 1338, 1359, 1373, 1427, 1440, 1481, 1489, 1490, 1533, 1632, 1643, 1653, 1698, 1757, 2976, 2986, 3032, 3047, 3102, 3164, 3168, 3175, 3188, 3197, 3197, 3209, 3509, 3617, 3805
Zero-point energy: 657.3 kJ/mol
Entropy at 298.15 K (vibrations below 60 cm^-1 counted as 60): 520.6 J/(mol K)
Rotational constants (GHz): 2.311, 0.189, 0.182

30
NCC(=O)/C=C/[C@H](O)Cc1ccccc1
N -1.76 -1.98 5.45
C -2.03 -1.33 4.19
C -0.75 -0.82 3.55
O 0.30 -0.80 4.16
C -0.88 -0.33 2.16
C 0.18 0.15 1.50
C 0.16 0.63 0.09
O -1.17 0.57 -0.40
C 1.11 -0.21 -0.77
C 1.12 0.27 -2.20
C 0.31 -0.34 -3.16
C 0.27 0.14 -4.46
C 1.04 1.23 -4.83
C 1.85 1.85 -3.88
C 1.88 1.37 -2.57
H -2.46 -1.77 6.14
H -0.86 -1.67 5.80
H -2.50 -2.01 3.48
H -2.69 -0.46 4.26
H -1.85 -0.37 1.68
H 1.13 0.17 2.01
H 0.51 1.67 0.08
H -1.15 0.82 -1.32
H 0.79 -1.25 -0.72
H 2.11 -0.15 -0.34
H -0.28 -1.21 -2.88
H -0.36 -0.35 -5.19
H 1.01 1.61 -5.84
H 2.45 2.70 -4.15
H 2.52 1.86 -1.84

### C(=N\c1ccccn1)/c1cc2c(c3nscc13)OCC2, C15H11N3OS

Frequencies (harmonic, cm-1): 20, 41, 57, 90, 110, 123, 166, 184, 218, 225, 249, 276, 286, 405, 416, 434, 450, 482, 487, 534, 554, 599, 606, 630, 651, 683, 721, 748, 753, 777, 798, 807, 826, 854, 862, 885, 896, 900, 902, 952, 982, 988, 1005, 1009, 1019, 1034, 1064, 1082, 1096, 1116, 1131, 1159, 1196, 1214, 1241, 1259, 1273, 1281, 1298, 1320, 1346, 1370, 1376, 1413, 1420, 1454, 1473, 1497, 1497, 1525, 1545, 1577, 1610, 1634, 1646, 1667, 3049, 3066, 3077, 3104, 3145, 3171, 3174, 3192, 3212, 3218, 3272
Zero-point energy: 611.0 kJ/mol
Entropy at 298.15 K (vibrations below 60 cm^-1 counted as 60): 527.5 J/(mol K)
Rotational constants (GHz): 0.649, 0.157, 0.128

31
C(=N\c1ccccn1)/c1cc2c(c3nscc13)OCC2
C 0.76 -0.43 -0.09
N 1.76 0.32 -0.39
C 3.01 -0.31 -0.54
C 3.99 0.38 -1.25
C 5.24 -0.20 -1.41
C 5.47 -1.44 -0.84
C 4.44 -2.05 -0.14
N 3.23 -1.51 0.01
C -0.58 0.09 0.12
C -1.58 -0.81 0.42
C -2.91 -0.38 0.64
C -3.24 0.94 0.58
C -2.27 1.93 0.29
N -2.49 3.24 0.22
S -1.08 3.97 -0.13
C -0.12 2.59 -0.20
C -0.92 1.48 0.06
O -4.54 1.21 0.83
C -5.22 -0.07 0.87
C -4.14 -1.15 1.03
H 0.89 -1.50 0.02
H 3.76 1.35 -1.66
H 6.02 0.31 -1.96
H 6.43 -1.94 -0.93
H 4.58 -3.02 0.33
H -1.34 -1.87 0.48
H 0.93 2.60 -0.41
H -5.75 -0.18 -0.07
H -5.93 -0.03 1.69
H -4.06 -1.50 2.07
H -4.33 -2.02 0.40